Calculated tautomeric equilibria (gas phase, 298.15 K, machine-learned potential, ±0.018 eV):

{"tautomer_a": "CC(=O)NC(C)N=O", "tautomer_b": "CC(O)=NC(C)=NO", "delta_h_a_to_b_ev": -0.499, "delta_g_a_to_b_ev": -0.474, "b_at_equilibrium": ">99"}
{"tautomer_a": "CC(=O)NC(C)N=O", "tautomer_b": "C=C(O)NC(C)N=O", "delta_h_a_to_b_ev": 1.049, "delta_g_a_to_b_ev": 1.079, "b_at_equilibrium": "<1"}
{"tautomer_a": "CC(=O)NC(C)N=O", "tautomer_b": "CC(=O)N=C(C)NO", "delta_h_a_to_b_ev": -0.371, "delta_g_a_to_b_ev": -0.353, "b_at_equilibrium": ">99"}
{"tautomer_a": "CC(=O)NC(C)N=O", "tautomer_b": "C=C(O)N=C(C)NO", "delta_h_a_to_b_ev": 0.450, "delta_g_a_to_b_ev": 0.497, "b_at_equilibrium": "<1"}
{"tautomer_a": "C#CCOC(=O)NC", "tautomer_b": "C#CCOC(O)=NC", "delta_h_a_to_b_ev": 0.822, "delta_g_a_to_b_ev": 0.839, "b_at_equilibrium": "<1"}
{"tautomer_a": "O=C(NC[N+](=O)[O-])OC[N+](=O)[O-]", "tautomer_b": "O=C(NC=[N+]([O-])O)OC[N+](=O)[O-]", "delta_h_a_to_b_ev": 0.538, "delta_g_a_to_b_ev": 0.529, "b_at_equilibrium": "<1"}
{"tautomer_a": "O=C(NC[N+](=O)[O-])OC[N+](=O)[O-]", "tautomer_b": "O=C(NC[N+](=O)[O-])OC=[N+]([O-])O", "delta_h_a_to_b_ev": 0.734, "delta_g_a_to_b_ev": 0.714, "b_at_equilibrium": "<1"}
{"tautomer_a": "O=C(NC[N+](=O)[O-])OC[N+](=O)[O-]", "tautomer_b": "O=[N+]([O-])CN=C(O)OC=[N+]([O-])O", "delta_h_a_to_b_ev": 1.562, "delta_g_a_to_b_ev": 1.576, "b_at_equilibrium": "<1"}
{"tautomer_a": "O=C(NC[N+](=O)[O-])OC[N+](=O)[O-]", "tautomer_b": "O=C(NC=[N+]([O-])O)OC=[N+]([O-])O", "delta_h_a_to_b_ev": 1.228, "delta_g_a_to_b_ev": 1.200, "b_at_equilibrium": "<1"}
{"tautomer_a": "C[Si](C)(C)C1=NOCC1", "tautomer_b": "C[Si](C)(C)C1=CCON1", "delta_h_a_to_b_ev": 0.702, "delta_g_a_to_b_ev": 0.703, "b_at_equilibrium": "<1"}
{"tautomer_a": "CCC(N)C(=O)NCN", "tautomer_b": "CCC(N)C(O)=NCN", "delta_h_a_to_b_ev": 0.597, "delta_g_a_to_b_ev": 0.599, "b_at_equilibrium": "<1"}
{"tautomer_a": "CCC(N)C(=O)NCN", "tautomer_b": "CCC(=N)C(O)NCN", "delta_h_a_to_b_ev": 0.919, "delta_g_a_to_b_ev": 0.913, "b_at_equilibrium": "<1"}
{"tautomer_a": "CCC(N)C(=O)NCN", "tautomer_b": "CC=C(N)C(O)NCN", "delta_h_a_to_b_ev": 1.103, "delta_g_a_to_b_ev": 1.081, "b_at_equilibrium": "<1"}
{"tautomer_a": "CCC(N)C(=O)NCN", "tautomer_b": "CCC(N)=C(O)NCN", "delta_h_a_to_b_ev": 1.051, "delta_g_a_to_b_ev": 1.057, "b_at_equilibrium": "<1"}
{"tautomer_a": "Nc1ccnc(C2CC2)n1", "tautomer_b": "N=c1cc[nH]c(C2CC2)n1", "delta_h_a_to_b_ev": 0.724, "delta_g_a_to_b_ev": 0.713, "b_at_equilibrium": "<1"}
{"tautomer_a": "Nc1ccnc(C2CC2)n1", "tautomer_b": "N=c1ccnc(C2CC2)[nH]1", "delta_h_a_to_b_ev": 0.638, "delta_g_a_to_b_ev": 0.641, "b_at_equilibrium": "<1"}